# Enthalpies of isomers of C6H3N5, calculated (gas phase, 298.15 K, from a machine-learned potential, ±2 kJ/mol)

| isomer | enthalpy above the lowest of these (kJ/mol) |
| --- | --- |
| N#Cc1cc2n[nH]cc2nn1 | 79.5 |
| N#Cc1[nH]nc2nccnc12 | 0.0 |